# Calculated effects of one substituent (gas phase, 298.15 K, ±2 kJ/mol)

## Bond dissociation enthalpy

substituent	molecule	product	bond dissociation enthalpy (kJ/mol)
nitro	CS(=O)(=O)CC(N)C[N+](=O)[O-]	CS(=O)(=O)C[C](N)C[N+](=O)[O-] + [H]	353.4
bromo	CS(=O)(=O)CC(N)CBr	CS(=O)(=O)C[C](N)CBr + [H]	354.0
methylsulfonyl	CS(=O)(=O)CC(N)CS(C)(=O)=O	CS(=O)(=O)C[C](N)CS(C)(=O)=O + [H]	355.1
chloro	CS(=O)(=O)CC(N)CCl	CS(=O)(=O)C[C](N)CCl + [H]	355.3
acetoxy	CC(=O)OCC(N)CS(C)(=O)=O	CC(=O)OC[C](N)CS(C)(=O)=O + [H]	357.9
acetamido	CC(=O)NCC(N)CS(C)(=O)=O	CC(=O)NC[C](N)CS(C)(=O)=O + [H]	358.6
trifluoromethyl	CS(=O)(=O)CC(N)CC(F)(F)F	CS(=O)(=O)C[C](N)CC(F)(F)F + [H]	361.9
benzyl	CS(=O)(=O)CC(N)CCc1ccccc1	CS(=O)(=O)C[C](N)CCc1ccccc1 + [H]	363.2
tert-butyl	CC(C)(C)CC(N)CS(C)(=O)=O	CC(C)(C)C[C](N)CS(C)(=O)=O + [H]	363.4
dimethylamino	CN(C)CC(N)CS(C)(=O)=O	CN(C)C[C](N)CS(C)(=O)=O + [H]	364.1
hydroxy	CS(=O)(=O)CC(N)CO	CS(=O)(=O)C[C](N)CO + [H]	364.5
ethyl	CCCC(N)CS(C)(=O)=O	CCC[C](N)CS(C)(=O)=O + [H]	367.9
isopropyl	CC(C)CC(N)CS(C)(=O)=O	CC(C)C[C](N)CS(C)(=O)=O + [H]	368.0
phenyl	CS(=O)(=O)CC(N)Cc1ccccc1	CS(=O)(=O)C[C](N)Cc1ccccc1 + [H]	368.9
mercapto	CS(=O)(=O)CC(N)CS	CS(=O)(=O)C[C](N)CS + [H]	369.1
methoxy	COCC(N)CS(C)(=O)=O	COC[C](N)CS(C)(=O)=O + [H]	369.4
aminomethyl	CS(=O)(=O)CC(N)CCN	CS(=O)(=O)C[C](N)CCN + [H]	369.7
H	CC(N)CS(C)(=O)=O	C[C](N)CS(C)(=O)=O + [H]	370.0
amino	CS(=O)(=O)CC(N)CN	CS(=O)(=O)C[C](N)CN + [H]	370.3
methyl	CCC(N)CS(C)(=O)=O	CC[C](N)CS(C)(=O)=O + [H]	370.4
formyl	CS(=O)(=O)CC(N)CC=O	CS(=O)(=O)C[C](N)CC=O + [H]	370.5
vinyl	C=CCC(N)CS(C)(=O)=O	C=CC[C](N)CS(C)(=O)=O + [H]	371.4
acetyl	CC(=O)CC(N)CS(C)(=O)=O	CC(=O)C[C](N)CS(C)(=O)=O + [H]	371.5
methylthio	CSCC(N)CS(C)(=O)=O	CSC[C](N)CS(C)(=O)=O + [H]	372.3
cyclopropyl	CS(=O)(=O)CC(N)CC1CC1	CS(=O)(=O)C[C](N)CC1CC1 + [H]	372.4
carboxy	CS(=O)(=O)CC(N)CC(=O)O	CS(=O)(=O)C[C](N)CC(=O)O + [H]	373.5
hydroxymethyl	CS(=O)(=O)CC(N)CCO	CS(=O)(=O)C[C](N)CCO + [H]	373.8
carbamoyl	CS(=O)(=O)CC(N)CC(N)=O	CS(=O)(=O)C[C](N)CC(N)=O + [H]	374.4
fluoro	CS(=O)(=O)CC(N)CF	CS(=O)(=O)C[C](N)CF + [H]	374.6
cyano	CS(=O)(=O)CC(N)CC#N	CS(=O)(=O)C[C](N)CC#N + [H]	380.1
methoxycarbonyl	COC(=O)CC(N)CS(C)(=O)=O	COC(=O)C[C](N)CS(C)(=O)=O + [H]	380.7
ethynyl	C#CCC(N)CS(C)(=O)=O	C#CC[C](N)CS(C)(=O)=O + [H]	383.1

## Deprotonation enthalpy

substituent	molecule	product	deprotonation enthalpy (kJ/mol)
nitro	CCCC(C)C[N+](=O)[O-]	CCCC(C)[CH-][N+](=O)[O-]	1486.1
formyl	CCCC(C)CC=O	CCCC(C)[CH-]C=O	1509.2
acetyl	CCCC(C)CC(C)=O	CCCC(C)[CH-]C(C)=O	1519.4
carboxy	CCCC(C)CC(=O)O	CCCC(C)[CH-]C(=O)O	1533.9
methylsulfonyl	CCCC(C)CS(C)(=O)=O	CCCC(C)[CH-]S(C)(=O)=O	1534.5
methoxycarbonyl	CCCC(C)CC(=O)OC	CCCC(C)[CH-]C(=O)OC	1543.2
carbamoyl	CCCC(C)CC(N)=O	CCCC(C)[CH-]C(N)=O	1554.4
cyano	CCCC(C)CC#N	CCCC(C)[CH-]C#N	1563.3

## Proton affinity

substituent	molecule	product	proton affinity (kJ/mol)
nitro	CC(C)c1cc([N+](=O)[O-])ccn1	CC(C)c1cc([N+](=O)[O-])cc[nH+]1	902.3
cyano	CC(C)c1cc(C#N)ccn1	CC(C)c1cc(C#N)cc[nH+]1	906.6
trifluoromethyl	CC(C)c1cc(C(F)(F)F)ccn1	CC(C)c1cc(C(F)(F)F)cc[nH+]1	919.4
methylsulfonyl	CC(C)c1cc(S(C)(=O)=O)ccn1	CC(C)c1cc(S(C)(=O)=O)cc[nH+]1	920.3
formyl	CC(C)c1cc(C=O)ccn1	CC(C)c1cc(C=O)cc[nH+]1	929.5
carboxy	CC(C)c1cc(C(=O)O)ccn1	CC(C)c1cc(C(=O)O)cc[nH+]1	936.4
fluoro	CC(C)c1cc(F)ccn1	CC(C)c1cc(F)cc[nH+]1	938.6
chloro	CC(C)c1cc(Cl)ccn1	CC(C)c1cc(Cl)cc[nH+]1	939.9
bromo	CC(C)c1cc(Br)ccn1	CC(C)c1cc(Br)cc[nH+]1	940.9
acetyl	CC(=O)c1ccnc(C(C)C)c1	CC(=O)c1cc[nH+]c(C(C)C)c1	942.0
carbamoyl	CC(C)c1cc(C(N)=O)ccn1	CC(C)c1cc(C(N)=O)cc[nH+]1	943.1
methoxycarbonyl	COC(=O)c1ccnc(C(C)C)c1	COC(=O)c1cc[nH+]c(C(C)C)c1	946.7
ethynyl	C#Cc1ccnc(C(C)C)c1	C#Cc1cc[nH+]c(C(C)C)c1	952.0
H	2-isopropylpyridine, CC(C)c1ccccn1	CC(C)c1cccc[nH+]1	954.0
mercapto	CC(C)c1cc(S)ccn1	CC(C)c1cc(S)cc[nH+]1	962.3
acetoxy	CC(=O)Oc1ccnc(C(C)C)c1	CC(=O)Oc1cc[nH+]c(C(C)C)c1	965.9
hydroxy	CC(C)c1cc(O)ccn1	CC(C)c1cc(O)cc[nH+]1	968.2
vinyl	C=Cc1ccnc(C(C)C)c1	C=Cc1cc[nH+]c(C(C)C)c1	968.7
methyl	Cc1ccnc(C(C)C)c1	Cc1cc[nH+]c(C(C)C)c1	969.4
ethyl	CCc1ccnc(C(C)C)c1	CCc1cc[nH+]c(C(C)C)c1	972.2
hydroxymethyl	CC(C)c1cc(CO)ccn1	CC(C)c1cc(CO)cc[nH+]1	972.3
isopropyl	CC(C)c1ccnc(C(C)C)c1	CC(C)c1cc[nH+]c(C(C)C)c1	975.1
phenyl	CC(C)c1cc(-c2ccccc2)ccn1	CC(C)c1cc(-c2ccccc2)cc[nH+]1	975.4
methylthio	CSc1ccnc(C(C)C)c1	CSc1cc[nH+]c(C(C)C)c1	977.5
tert-butyl	CC(C)c1cc(C(C)(C)C)ccn1	CC(C)c1cc(C(C)(C)C)cc[nH+]1	977.6
aminomethyl	CC(C)c1cc(CN)ccn1	CC(C)c1cc(CN)cc[nH+]1	978.6
benzyl	CC(C)c1cc(Cc2ccccc2)ccn1	CC(C)c1cc(Cc2ccccc2)cc[nH+]1	979.6
cyclopropyl	CC(C)c1cc(C2CC2)ccn1	CC(C)c1cc(C2CC2)cc[nH+]1	980.4
methoxy	COc1ccnc(C(C)C)c1	COc1cc[nH+]c(C(C)C)c1	981.4
acetamido	CC(=O)Nc1ccnc(C(C)C)c1	CC(=O)Nc1cc[nH+]c(C(C)C)c1	983.7
amino	CC(C)c1cc(N)ccn1	CC(C)c1cc(N)cc[nH+]1	1000.9
dimethylamino	CC(C)c1cc(N(C)C)ccn1	CC(C)c1cc(N(C)C)cc[nH+]1	1021.0